Reaction enthalpies from bond strengths, computed (isolated molecules, 298.15 K, bond dissociation enthalpies in kcal/mol, from a machine-learned potential, ±0.5 kcal/mol)

CCOCc1ccccc1 + chloromethane (CCl) -> methoxymethylbenzene (COCc1ccccc1) + chloroethane (CCCl); broken O-C in CCOCc1ccccc1 85.9, C-Cl in chloromethane (CCl) 83.6; formed O-C in methoxymethylbenzene (COCc1ccccc1) 83.7, C-Cl in chloroethane (CCCl) 84.7; ΔH 169.5 - 168.4 = 1.1 kcal/mol

CN(C)COCC#N + hydrogen ([H][H]) -> trimethylamine (CN(C)C) + N#CCO; broken C-O in CN(C)COCC#N 84.8, H-H in hydrogen ([H][H]) 104.1; formed C-H in trimethylamine (CN(C)C) 92.4, O-H in N#CCO 107.3; ΔH 188.9 - 199.7 = -10.8 kcal/mol